**Electron affinities of radicals (calculated, gas phase, 298.15 K, from a machine-learned potential, ±0.019 eV)**

| radical | anion | electron affinity (eV) |
| --- | --- | --- |
| CC(C)(F)C[O] | CC(C)(F)C[O-] | 2.151 |
| CC(C)(F)C[S] | CC(C)(F)C[S-] | 2.310 |
| CC(C)([NH])CC(F)(F)F | CC(C)([NH-])CC(F)(F)F | 1.285 |
| CC(C)(N)[CH]C(N)=O | CC(C)(N)[CH-]C(N)=O | 1.703 |
| CC(C)(N)CC([NH])=O | CC(C)(N)CC([NH-])=O | 3.065 |
| CC(C)(N)CC[O] | CC(C)(N)CC[O-] | 2.197 |
| CC(C)([NH])CF | CC(C)([NH-])CF | 1.237 |